Geometry and vibrations, calculated (isolated molecules, Å, at the energy minimum)

**Cl[C@@H]1CCC[C@H](Cl)N1, C5H9Cl2N**

17
C5H9Cl2N
C -0.146 1.439 -0.081
H -1.841 0.116 0.007
H 1.770 -0.985 -1.331
H 0.470 -0.235 1.971
H -0.684 2.262 -0.545
H 1.174 -2.103 0.618
C -1.080 0.512 0.681
C -0.274 -0.633 1.276
C 0.483 -1.381 0.196
Cl -0.703 -2.462 -0.713
Cl -0.499 0.399 -2.588
H -1.593 1.061 1.470
C 0.620 0.686 -1.151
H -0.904 -1.334 1.818
H 1.402 1.299 -1.588
H 0.593 1.860 0.606
N 1.212 -0.501 -0.645

Vibrational wavenumbers, cm⁻¹: 108, 115, 228, 267, 331, 385, 418, 486, 535, 585, 637, 688, 762, 848, 885, 912, 930, 1038, 1070, 1077, 1136, 1155, 1187, 1226, 1275, 1302, 1318, 1351, 1376, 1395, 1398, 1435, 1478, 1489, 1502, 1535, 3038, 3038, 3060, 3108, 3120, 3122, 3131, 3132, 3585
Zero-point energy: 3.856 eV
Entropy at 298.15 K (vibrations below 60 cm^-1 counted as 60): 365.6 J/(mol K)
Rotational constants (GHz): 1.791, 1.346, 0.998

**Cc1cc(C(F)(F)F)c2c([C@@H](C)CS(N)(=O)=O)nccc2c1, C14H15F3N2O2S**

37
C14H15F3N2O2S
H -2.706 2.292 3.710
C 1.655 2.169 -1.492
H 0.106 -1.960 -0.825
H 2.424 2.681 -2.054
C 0.504 -1.616 -2.899
C -1.498 0.127 0.408
H 2.411 -2.779 -1.515
H 1.231 -1.079 -3.506
C -1.933 2.150 1.717
O 3.873 -2.369 0.807
C 0.614 0.132 -1.111
O 2.010 -0.784 1.296
H 2.120 -3.965 1.479
C -2.049 -1.236 0.074
C -0.351 0.730 -0.223
N 1.564 -3.226 1.073
N 1.535 0.846 -1.726
C 0.893 2.814 -0.566
S 2.516 -1.952 0.643
H 1.052 3.858 -0.336
C -0.911 2.775 1.065
H -0.492 -1.279 -3.177
H 0.580 -2.681 -3.114
H -3.083 0.342 1.796
F -1.364 -2.237 0.664
H -3.812 2.858 2.467
C -2.227 0.820 1.343
C -0.128 2.100 0.095
F -2.054 -1.476 -1.242
F -3.314 -1.381 0.482
H 0.797 -2.939 1.664
C 2.200 -1.798 -1.090
H 2.928 -1.078 -1.463
C -2.763 2.830 2.764
C 0.773 -1.351 -1.417
H -2.426 3.850 2.930
H -0.673 3.809 1.279

Vibrational wavenumbers, cm⁻¹: 21, 32, 66, 68, 95, 99, 120, 135, 154, 156, 174, 195, 221, 232, 244, 257, 272, 286, 331, 337, 348, 357, 392, 409, 444, 466, 489, 493, 518, 526, 535, 550, 588, 608, 621, 628, 658, 707, 710, 724, 772, 817, 821, 833, 897, 898, 906, 923, 935, 940, 980, 990, 1020, 1034, 1038, 1068, 1086, 1099, 1124, 1149, 1154, 1165, 1182, 1199, 1200, 1222, 1232, 1274, 1287, 1315, 1340, 1363, 1374, 1398, 1403, 1409, 1418, 1424, 1440, 1450, 1483, 1492, 1496, 1500, 1514, 1535, 1592, 1612, 1638, 1681, 3041, 3045, 3076, 3108, 3124, 3134, 3136, 3140, 3173, 3182, 3201, 3209, 3219, 3538, 3652
Zero-point energy: 7.648 eV
Entropy at 298.15 K (vibrations below 60 cm^-1 counted as 60): 611.2 J/(mol K)
Rotational constants (GHz): 0.356, 0.225, 0.193

**CP(C)ONc1ccnc(NCO)c1[N+](=O)[O-], C8H13N4O4P**

30
C8H13N4O4P
C 3.611 -2.215 -1.342
H 3.595 -1.427 -0.589
C -2.176 0.253 -0.899
H 1.152 -0.197 -3.339
C -3.092 2.484 2.265
H -3.068 3.113 0.479
O 0.900 -2.359 -1.242
C 2.057 -0.431 -2.782
O 1.348 -0.884 2.273
H -2.902 0.339 -1.698
H 3.722 -3.185 -0.860
O -3.053 3.537 1.344
H -0.966 -1.169 -1.950
C -0.411 0.082 1.156
P 2.116 -2.212 -2.388
C -1.097 -0.586 -1.055
N -1.891 1.679 2.275
N 0.955 -1.445 -0.173
O 0.366 0.787 3.206
H -3.941 1.830 2.067
N -2.419 1.005 0.174
H -3.190 2.924 3.253
H -1.201 1.779 2.997
H 2.914 -0.207 -3.420
H 1.345 -1.853 0.663
N 0.479 -0.007 2.271
C -0.170 -0.688 -0.012
H 4.473 -2.063 -1.992
H 2.110 0.188 -1.887
C -1.564 0.927 1.206

Vibrational wavenumbers, cm⁻¹: 30, 42, 56, 64, 81, 85, 124, 174, 192, 201, 213, 229, 245, 260, 282, 312, 320, 351, 388, 401, 475, 489, 519, 540, 556, 573, 589, 664, 680, 702, 715, 719, 750, 781, 805, 824, 829, 838, 861, 881, 905, 968, 969, 1000, 1028, 1058, 1090, 1107, 1138, 1164, 1257, 1275, 1310, 1312, 1325, 1344, 1376, 1390, 1404, 1422, 1449, 1456, 1466, 1470, 1483, 1504, 1514, 1569, 1573, 1608, 1647, 3032, 3033, 3065, 3120, 3122, 3132, 3136, 3147, 3176, 3258, 3577, 3636, 3772
Zero-point energy: 6.238 eV
Entropy at 298.15 K (vibrations below 60 cm^-1 counted as 60): 561.2 J/(mol K)
Rotational constants (GHz): 0.833, 0.233, 0.198

**CCOC(=O)OCc1ccc(Cl)cc1, C10H11ClO3**

25
C10H11ClO3
O 0.860 -0.902 1.568
H 0.224 2.926 -1.397
O 0.470 1.314 1.340
H -1.818 -0.793 4.073
C 0.227 0.093 1.818
H 1.861 2.418 0.412
C -1.244 -1.083 3.199
H -2.942 -1.293 1.898
H 1.812 -1.011 -0.882
C 0.856 -0.632 -2.764
C 1.302 -0.281 -1.495
C 0.401 1.929 -1.779
O -0.825 0.172 2.626
Cl -0.376 -0.117 -5.109
C -2.080 -1.874 2.221
H -0.362 -1.638 3.510
H -1.489 -2.151 1.351
H 2.358 0.737 0.714
C -0.054 1.593 -3.047
H 1.026 -1.622 -3.159
C 1.547 1.379 0.381
C 0.182 0.311 -3.527
H -2.437 -2.785 2.700
C 1.081 1.000 -0.993
H -0.580 2.309 -3.660

Vibrational wavenumbers, cm⁻¹: 21, 33, 62, 79, 106, 130, 179, 218, 234, 288, 319, 348, 386, 409, 416, 445, 508, 590, 642, 669, 695, 741, 806, 811, 822, 843, 864, 898, 936, 970, 986, 1012, 1034, 1039, 1118, 1121, 1126, 1151, 1198, 1211, 1245, 1286, 1311, 1318, 1343, 1349, 1401, 1417, 1436, 1441, 1495, 1498, 1504, 1517, 1533, 1624, 1648, 1791, 3051, 3088, 3091, 3130, 3136, 3152, 3156, 3182, 3200, 3214, 3216
Zero-point energy: 5.346 eV
Entropy at 298.15 K (vibrations below 60 cm^-1 counted as 60): 488.1 J/(mol K)
Rotational constants (GHz): 1.164, 0.274, 0.247